**Conformers (calculated, isolated molecules, atoms numbered as in the SMILES, hydrogens last, ±0.4 kJ/mol)**

CC(=O)[C@@H]1C[C@@H](Br)CC[C@@H]1[N+](=O)[O-]

| conformer | shape | energy above the lowest (kJ/mol) |
| --- | --- | --- |
| 1 | C1-C2-C4-C5 -18°; C9-C10-N11-O12 56°; C2 on C4 equatorial; Br7 on C6 axial; N11 on C10 axial | 0.0 |
| 2 | C1-C2-C4-C5 170°; C9-C10-N11-O12 41°; C2 on C4 equatorial; Br7 on C6 axial; N11 on C10 axial | 4.1 |
| 3 | C1-C2-C4-C5 -98°; C9-C10-N11-O12 50°; C2 on C4 axial; Br7 on C6 equatorial; N11 on C10 equatorial | 4.5 |
| 4 | C1-C2-C4-C5 49°; C9-C10-N11-O12 133°; C2 on C4 axial; Br7 on C6 equatorial; N11 on C10 equatorial | 29.5 |

CC(=O)[C@@H]1C[C@@H](Br)CC[C@H]1[N+](=O)[O-]

| conformer | shape | energy above the lowest (kJ/mol) |
| --- | --- | --- |
| 1 | C1-C2-C4-C5 -97°; C9-C10-N11-O12 117°; C2 on C4 equatorial; Br7 on C6 axial; N11 on C10 equatorial | 0.0 |
| 2 | C1-C2-C4-C5 -73°; C9-C10-N11-O12 127°; C2 on C4 axial; Br7 on C6 equatorial; N11 on C10 axial | 12.7 |
| 3 | C1-C2-C4-C5 101°; C9-C10-N11-O12 100°; C2 on C4 equatorial; Br7 on C6 axial; N11 on C10 equatorial | 15.6 |
| 4 | C1-C2-C4-C5 -97°; C9-C10-N11-O12 -31° | 23.3 |
| 5 | C1-C2-C4-C5 -94°; C9-C10-N11-O12 103° | 30.7 |